**Bonds broken and formed, computed (isolated molecules, 298.15 K, bond dissociation enthalpies in kcal/mol, ±0.5 kcal/mol)**

NC(=O)CC(=S)C(=O)O + hydrogen sulfide (S) → NC(=O)CS + O=C(O)C=S
Broken: C-C in NC(=O)CC(=S)C(=O)O 81.8, S-H in hydrogen sulfide (S) 90.9
Formed: C-S in NC(=O)CS 71.5, C-H in O=C(O)C=S 90.5
ΔH = 172.7 - 162.0 = 10.7 kcal/mol

NC(=O)CC=S + hydrogen ([H][H]) → ammonia (N) + O=CCC=S
Broken: N-C in NC(=O)CC=S 99.0, H-H in hydrogen ([H][H]) 104.1
Formed: N-H in ammonia (N) 107.2, C-H in O=CCC=S 88.8
ΔH = 203.1 - 196.0 = 7.1 kcal/mol